# Bonds broken and formed (computed, gas phase, 298.15 K, bond dissociation enthalpies in kJ/mol, machine-learned potential, ±1.9 kJ/mol)

CCCC=NO + chloromethane, CCl → CC(C)CC=NO + hydrogen chloride, Cl: ΔH -39 kJ/mol
  broken: C-H in CCCC=NO 416, C-Cl in chloromethane, CCl 350
  formed: C-C in CC(C)CC=NO 374, H-Cl in hydrogen chloride, Cl 431